**Isomers, calculated (gas phase, 298.15 K, from a machine-learned potential, ±0.9 kJ/mol)**

C11H21NS

isomer: ΔH relative to the lowest isomer listed (kJ/mol)
CC(C)[C@H]1NC[C@@H]2CCCC[C@H]2S1: 0.0
CC(C)[C@H]1NC[C@@H]2CCCC[C@@H]2S1: 11.0
CC(C)[C@H]1NC[C@H]2CCCC[C@@H]2S1: 18.3
CC(C)[C@H]1NC[C@H]2CCCC[C@H]2S1: 27.7

C4H9BrClN

N[C@H](Br)CCCCl: 0.0
NCC[C@H](Br)CCl: 20.6
NCCC[C@H](Cl)Br: 36.2

C7H8O2S

C=C/C=C(\SC)C(=O)C=O: 0.0
C=C/C=C(/SC)C(=O)C=O: 12.5

C8H15NO3

COCCC(=O)O/N=C/C(C)C: 0.0
COCCC(=O)O/N=C\C(C)C: 4.6